## Binding of pairs of molecules (calculated, gas phase, best geometry found, against the relaxed molecules far apart, ±0.1 kcal/mol)

pair: energy gained on contact (kcal/mol)
CC/C(C)=N/C with dimethyl sulfide, CSC: 5.1